Calculated positions (Å) and forces (meV/Å, ±9), distorted molecules. Atoms in the order of the SMILES, hydrogens last

**COC(=O)C[C@@H](C#N)OC(F)(F)F**

Energy above the relaxed shape: 6347 meV

atom x y z Fx Fy Fz
C1 3.215 0.999 -0.464 2360 -9795 -3855
O2 1.957 0.774 -1.062 -1351 1640 -250
C3 0.832 0.835 -0.227 20795 -3474 12861
O4 1.115 0.637 1.009 -1923 1495 -3405
C5 -0.213 0.859 -0.800 -19610 -892 -7552
C6 -1.515 0.136 0.099 9630 -1156 1275
C7 -2.728 0.360 -0.356 -5506 1153 -2520
N8 -3.784 0.613 -0.757 -56 -21 -1
O9 -1.030 -1.326 -0.093 -4348 2636 1315
C10 -1.655 -2.022 0.974 4897 -2372 -2292
F11 -2.921 -1.943 1.300 633 11 -981
F12 -1.243 -3.312 0.554 -1944 1387 1593
F13 -0.908 -1.688 2.003 -679 -417 1461
H14 3.304 1.597 0.301 314 4005 3291
H15 3.503 -0.161 0.154 -869 3105 -1373
H16 4.032 0.794 -1.325 -1994 1691 2021
H17 -0.299 0.345 -1.750 403 40 -206
H18 -0.509 1.856 -0.960 -654 1480 -483
H19 -1.347 0.462 1.159 -98 -513 -897

**N#CCCCCOS(=O)(=O)O**

Energy above the relaxed shape: 7499 meV

atom x y z Fx Fy Fz
N1 -2.604 -0.142 0.390 -16241 7485 14674
C2 -1.849 -0.459 -0.231 16591 -8024 -15976
C3 -0.996 -1.047 -1.370 -9990 -6856 6209
C4 -0.187 -0.241 -1.926 5625 13395 -4657
C5 0.554 1.065 -0.873 9065 -10342 -6563
C6 1.579 0.164 0.031 -632 2364 -2947
O7 0.634 -0.529 0.832 1363 -2093 374
S8 0.489 -0.206 2.368 5679 -3451 2781
O9 -0.153 -1.272 3.047 1021 -1252 -756
O10 1.630 0.502 2.901 91 -2034 -950
O11 -0.437 0.835 2.331 -11305 6512 -2286
H12 -1.794 -1.642 -1.963 1322 1139 317
H13 -0.456 -1.765 -0.897 1210 -2656 1653
H14 -0.758 0.535 -2.512 723 -919 -352
H15 0.595 -0.640 -2.483 1236 -632 -1006
H16 1.153 1.647 -1.495 243 1434 -1046
H17 -0.124 1.345 -0.360 -8352 4377 6382
H18 2.096 0.932 0.562 713 -168 1055
H19 2.382 -0.427 -0.644 -2313 665 1881
H20 -1.485 0.526 1.979 3951 1058 1211

**C/C(=C/Br)C(C)(C)C**

Energy above the relaxed shape: 1340 meV

atom x y z Fx Fy Fz
C1 -1.895 0.025 -1.008 1560 3320 -2174
C2 -0.583 0.639 -0.535 690 1429 1342
C3 -0.342 1.978 -0.812 -3288 -3053 -970
Br4 1.105 2.984 -0.440 1180 1107 346
C5 0.349 -0.206 0.404 -298 -2619 -5799
C6 0.632 0.342 1.677 -3174 186 3415
C7 1.674 -0.399 -0.485 603 -760 1730
C8 -0.206 -1.652 0.561 53 880 -3857
H9 -2.391 0.848 -1.599 -71 -903 854
H10 -1.748 -0.737 -1.723 360 -1089 -612
H11 -2.453 -0.324 -0.223 -1555 -706 1818
H12 -1.170 2.454 -1.399 1220 -32 549
H13 1.022 1.291 1.638 1123 2129 75
H14 1.251 -0.318 2.224 801 -534 720
H15 -0.381 0.435 2.280 1883 -172 -968
H16 1.568 -0.904 -1.460 -555 333 439
H17 2.133 0.586 -0.637 173 -514 48
H18 2.362 -1.094 0.124 -669 1211 -825
H19 0.477 -2.288 1.019 1219 -978 966
H20 -1.131 -1.706 0.996 -2155 148 1856
H21 -0.473 -2.111 -0.454 897 619 1048

**C(=C/[C@@H]1CO1)/C=N/[C@@H]1CO1**

Energy above the relaxed shape: 791 meV

atom x y z Fx Fy Fz
C1 1.452 -0.322 0.189 46 58 -27
C2 1.153 -1.043 1.280 -15 7 3
C3 -0.189 -1.474 1.702 -12 -25 -21
C4 -0.486 -1.645 3.127 -30 -22 18
O5 -0.240 -2.779 2.303 13 36 7
C6 0.484 0.155 -0.788 61 -140 273
N7 0.875 0.870 -1.771 -898 107 -457
C8 -0.114 1.319 -2.684 -1589 41 813
C9 -0.980 2.446 -2.357 -1341 -2218 131
O10 -1.773 1.064 -2.346 4046 2408 -624
H11 2.481 -0.056 -0.011 6 -5 10
H12 1.954 -1.357 1.939 -7 -6 -12
H13 -1.022 -1.271 1.042 -7 4 -8
H14 0.287 -1.431 3.854 11 5 6
H15 -1.508 -1.536 3.469 20 3 -11
H16 -0.567 -0.102 -0.674 1 13 -107
H17 0.161 1.150 -3.719 -407 -226 46
H18 -0.906 2.867 -1.361 21 -6 -55
H19 -1.339 3.103 -3.137 79 -33 13

**CN(C)[C@@H](Cl)CP(C)C**

Energy above the relaxed shape: 528 meV

atom x y z Fx Fy Fz
C1 2.393 -0.922 1.452 5 21 -32
N2 1.315 -0.218 0.776 8 0 6
C3 1.658 1.177 0.553 39 -17 39
C4 0.053 -0.455 1.348 -24 25 -14
Cl5 -0.115 0.313 3.063 2 0 -3
C6 -1.128 0.017 0.531 59 47 -41
P7 -1.264 -0.909 -1.069 -48 -79 -138
C8 -0.236 0.128 -2.182 -531 -1095 -3169
C9 -2.919 -0.281 -1.561 -16 -13 -3
H10 3.293 -0.856 0.845 2 -3 -1
H11 2.126 -1.969 1.568 -7 -20 2
H12 2.600 -0.497 2.440 -3 3 21
H13 0.888 1.676 -0.026 -33 21 -18
H14 2.587 1.218 -0.012 3 1 -8
H15 1.794 1.715 1.497 -4 -4 -13
H16 -0.039 -1.514 1.567 3 -21 8
H17 -1.106 1.097 0.374 -1 1 17
H18 -2.033 -0.206 1.096 -28 -10 5
H19 -0.422 -0.272 -3.413 575 1226 3712
H20 -0.498 1.185 -2.113 -33 -29 -195
H21 0.815 -0.004 -1.935 10 -63 -185
H22 -2.975 0.808 -1.508 1 8 0
H23 -3.684 -0.707 -0.913 5 2 4
H24 -3.133 -0.593 -2.583 15 -1 9

**O=C(O)C[C@@H]1C(=O)NC(=O)[C@@H]1C(=O)O**

Energy above the relaxed shape: 5260 meV

atom x y z Fx Fy Fz
O1 0.372 0.581 -1.633 -10612 -1732 -5543
C2 1.355 0.738 -1.155 6775 -1025 7925
O3 2.332 1.378 -1.606 3786 3131 -6375
C4 1.675 0.211 0.268 -274 3167 2504
C5 0.447 -0.576 0.905 3210 898 940
C6 0.446 -1.928 0.248 -7904 5408 -1647
O7 1.271 -2.638 -0.052 4657 -4475 -784
N8 -0.925 -1.857 -0.464 617 38 2439
C9 -1.794 -0.789 -0.022 13010 -3523 2635
O10 -2.753 -0.565 -0.530 -10969 2464 -4493
C11 -0.929 0.065 0.857 -1137 -425 2591
C12 -1.079 1.726 0.559 -1302 -8930 862
O13 -0.135 2.273 0.945 1285 4508 197
O14 -2.265 1.859 0.082 -1743 3089 -1046
H15 2.165 1.573 -2.696 428 -619 4443
H16 2.578 -0.391 0.371 -130 22 -408
H17 1.928 1.295 1.045 -823 -3404 -2539
H18 0.866 -0.721 1.929 -824 129 -411
H19 -1.355 -2.628 -0.924 -46 -627 -452
H20 -1.317 -0.247 1.926 149 1455 -1636
H21 -2.835 1.070 -0.239 1843 450 800